Computed bond dissociation enthalpy by substituent (isolated molecules, 298.15 K, ±0.6 kcal/mol)

{"substituent": "benzyl", "molecule": "C=CC(OC(=O)CCc1ccccc1)C1CCC1", "product": "C=[C]C(OC(=O)CCc1ccccc1)C1CCC1 + [H]", "bond_dissociation_enthalpy_kcal_per_mol": 109.2}
{"substituent": "4-methylphenyl", "molecule": "C=CC(OC(=O)Cc1ccc(C)cc1)C1CCC1", "product": "C=[C]C(OC(=O)Cc1ccc(C)cc1)C1CCC1 + [H]", "bond_dissociation_enthalpy_kcal_per_mol": 109.2}
{"substituent": "phenoxy", "molecule": "C=CC(OC(=O)COc1ccccc1)C1CCC1", "product": "C=[C]C(OC(=O)COc1ccccc1)C1CCC1 + [H]", "bond_dissociation_enthalpy_kcal_per_mol": 109.3}
{"substituent": "ethyl", "molecule": "C=CC(OC(=O)CCC)C1CCC1", "product": "C=[C]C(OC(=O)CCC)C1CCC1 + [H]", "bond_dissociation_enthalpy_kcal_per_mol": 109.4}
{"substituent": "H", "molecule": "C=CC(OC(C)=O)C1CCC1", "product": "C=[C]C(OC(C)=O)C1CCC1 + [H]", "bond_dissociation_enthalpy_kcal_per_mol": 109.6}
{"substituent": "nitro", "molecule": "C=CC(OC(=O)C[N+](=O)[O-])C1CCC1", "product": "C=[C]C(OC(=O)C[N+](=O)[O-])C1CCC1 + [H]", "bond_dissociation_enthalpy_kcal_per_mol": 109.6}
{"substituent": "acetyl", "molecule": "C=CC(OC(=O)CC(C)=O)C1CCC1", "product": "C=[C]C(OC(=O)CC(C)=O)C1CCC1 + [H]", "bond_dissociation_enthalpy_kcal_per_mol": 109.6}
{"substituent": "cyanomethyl", "molecule": "C=CC(OC(=O)CCC#N)C1CCC1", "product": "C=[C]C(OC(=O)CCC#N)C1CCC1 + [H]", "bond_dissociation_enthalpy_kcal_per_mol": 109.6}

{"substituent": "methylthio", "molecule": "CSc1ccc(-c2ccc(F)cc2)o1", "product": "CSc1c[c]c(-c2ccc(F)cc2)o1 + [H]", "bond_dissociation_enthalpy_kcal_per_mol": 119.3}
{"substituent": "aminomethyl", "molecule": "NCc1ccc(-c2ccc(F)cc2)o1", "product": "NCc1c[c]c(-c2ccc(F)cc2)o1 + [H]", "bond_dissociation_enthalpy_kcal_per_mol": 119.4}
{"substituent": "vinyl", "molecule": "C=Cc1ccc(-c2ccc(F)cc2)o1", "product": "C=Cc1c[c]c(-c2ccc(F)cc2)o1 + [H]", "bond_dissociation_enthalpy_kcal_per_mol": 119.6}
{"substituent": "H", "molecule": "2-(4-fluorophenyl)furan, Fc1ccc(-c2ccco2)cc1", "product": "Fc1ccc(-c2[c]cco2)cc1 + [H]", "bond_dissociation_enthalpy_kcal_per_mol": 119.6}
{"substituent": "ethynyl", "molecule": "C#Cc1ccc(-c2ccc(F)cc2)o1", "product": "C#Cc1c[c]c(-c2ccc(F)cc2)o1 + [H]", "bond_dissociation_enthalpy_kcal_per_mol": 119.8}
{"substituent": "trifluoromethoxy", "molecule": "Fc1ccc(-c2ccc(OC(F)(F)F)o2)cc1", "product": "Fc1ccc(-c2[c]cc(OC(F)(F)F)o2)cc1 + [H]", "bond_dissociation_enthalpy_kcal_per_mol": 119.9}
{"substituent": "nitro", "molecule": "O=[N+]([O-])c1ccc(-c2ccc(F)cc2)o1", "product": "O=[N+]([O-])c1c[c]c(-c2ccc(F)cc2)o1 + [H]", "bond_dissociation_enthalpy_kcal_per_mol": 120.2}

{"substituent": "chloro", "molecule": "O=[N+]([O-])OCC(O)CCl", "product": "O=[N+]([O-])OC[CH]CCl + [OH]", "bond_dissociation_enthalpy_kcal_per_mol": 95.0}
{"substituent": "methylsulfonyl", "molecule": "CS(=O)(=O)CC(O)CO[N+](=O)[O-]", "product": "CS(=O)(=O)C[CH]CO[N+](=O)[O-] + [OH]", "bond_dissociation_enthalpy_kcal_per_mol": 95.1}
{"substituent": "phenyl", "molecule": "O=[N+]([O-])OCC(O)Cc1ccccc1", "product": "O=[N+]([O-])OC[CH]Cc1ccccc1 + [OH]", "bond_dissociation_enthalpy_kcal_per_mol": 95.7}
{"substituent": "H", "molecule": "CC(O)CO[N+](=O)[O-]", "product": "C[CH]CO[N+](=O)[O-] + [OH]", "bond_dissociation_enthalpy_kcal_per_mol": 95.8}
{"substituent": "methoxy", "molecule": "COCC(O)CO[N+](=O)[O-]", "product": "COC[CH]CO[N+](=O)[O-] + [OH]", "bond_dissociation_enthalpy_kcal_per_mol": 96.5}
{"substituent": "amino", "molecule": "NCC(O)CO[N+](=O)[O-]", "product": "NC[CH]CO[N+](=O)[O-] + [OH]", "bond_dissociation_enthalpy_kcal_per_mol": 97.1}
{"substituent": "aminomethyl", "molecule": "NCCC(O)CO[N+](=O)[O-]", "product": "NCC[CH]CO[N+](=O)[O-] + [OH]", "bond_dissociation_enthalpy_kcal_per_mol": 97.3}